## Bond strengths, calculated (gas phase, 298.15 K, ±2 kJ/mol)

### C#Cc1csc(C#N)n1

bond: radicals formed | bond dissociation enthalpy (kJ/mol)
C-C: [C]#C + N#Cc1n[c]cs1 | 586.5
C-C: C#Cc1cs[c]n1 + [C]#N | 532.2
C-H: [C]#Cc1csc(C#N)n1 + [H] | 554.4
C-H: C#Cc1[c]sc(C#N)n1 + [H] | 500.7

### C#Cc1csc(C=O)n1

C-C: [C]#C + O=Cc1n[c]cs1 | 586.4
C-C: C#Cc1cs[c]n1 + [CH]=O | 407.5
C-H: [C]#Cc1csc(C=O)n1 + [H] | 551.7
C-H: C#Cc1[c]sc(C=O)n1 + [H] | 498.5
C-H: C#Cc1csc([C]=O)n1 + [H] | 389.3

### C#Cc1csc(CC)n1

C-C: [C]#C + CCc1n[c]cs1 | 586.5
C-C: C#Cc1cs[c]n1 + [CH2]C | 435.1
C-C: C#Cc1csc([CH2])n1 + [CH3] | 324.0
C-H: [C]#Cc1csc(CC)n1 + [H] | 544.6
C-H: C#Cc1[c]sc(CC)n1 + [H] | 498.5
C-H: C#Cc1csc([CH]C)n1 + [H] | 359.1
C-H: C#Cc1csc(C[CH2])n1 + [H] | 425.7

### C#Cc1csc(CO)n1

C-C: [C]#C + OCc1n[c]cs1 | 588.5
C-C: C#Cc1cs[c]n1 + [CH2]O | 421.1
C-O: C#Cc1csc([CH2])n1 + [OH] | 338.8
C-H: [C]#Cc1csc(CO)n1 + [H] | 547.6
C-H: C#Cc1[c]sc(CO)n1 + [H] | 499.7
C-H: C#Cc1csc([CH]O)n1 + [H] | 331.0
O-H: C#Cc1csc(C[O])n1 + [H] | 443.0

### C#Cc1csc(N)n1

C-C: [C]#C + Nc1n[c]cs1 | 587.0
C-N: C#Cc1cs[c]n1 + [NH2] | 444.1
C-H: [C]#Cc1csc(N)n1 + [H] | 537.4
C-H: C#Cc1[c]sc(N)n1 + [H] | 499.6
N-H: C#Cc1csc([NH])n1 + [H] | 369.9

### C#Cc1csc(O)n1

C-C: [C]#C + Oc1n[c]cs1 | 588.3
C-O: C#Cc1cs[c]n1 + [OH] | 474.9
C-H: [C]#Cc1csc(O)n1 + [H] | 542.2
C-H: C#Cc1[c]sc(O)n1 + [H] | 500.1
O-H: C#Cc1csc([O])n1 + [H] | 338.3

### C#Cc1csc(S)n1

C-C: [C]#C + Sc1n[c]cs1 | 586.8
C-S: C#Cc1cs[c]n1 + [SH] | 363.5
C-H: [C]#Cc1csc(S)n1 + [H] | 544.9
C-H: C#Cc1[c]sc(S)n1 + [H] | 499.6
S-H: C#Cc1csc([S])n1 + [H] | 334.3

### C#Cc1csc(SC)n1

C-C: [C]#C + CSc1n[c]cs1 | 587.0
C-S: C#Cc1cs[c]n1 + C[S] | 366.0
C-S: C#Cc1csc([S])n1 + [CH3] | 287.6
C-H: [C]#Cc1csc(SC)n1 + [H] | 541.3
C-H: C#Cc1[c]sc(SC)n1 + [H] | 498.9
C-H: C#Cc1csc(S[CH2])n1 + [H] | 400.4